Computed bond lengths and angles of O=[N+]([O-])C/C([SiH3])=N/O (isolated molecules, atoms numbered as in the SMILES, hydrogens last)

bond,length (Å)
O1=N2,1.217
N2-O3,1.222
N2-C4,1.504
C4-C5,1.496
C5-Si6,1.890
C5=N7,1.282
N7-O8,1.394

angle,value (degrees)
O1-N2-O3,125.6
O1-N2-C4,116.3
O3-N2-C4,118.0
N2-C4-C5,111.4
C4-C5-Si6,123.3
C4-C5-N7,113.1
Si6-C5-N7,123.6
C5-N7-O8,110.6